**Vibrations of CN(C)CC(=O)Nc1snc(O)c1NO, C7H12N4O3S, computed (gas phase, harmonic)**

Frequencies (harmonic, cm-1): 35, 41, 58, 74, 107, 114, 140, 156, 224, 233, 253, 259, 288, 330, 340, 376, 396, 421, 445, 463, 496, 505, 552, 582, 596, 622, 678, 736, 752, 768, 824, 846, 888, 926, 1001, 1024, 1071, 1072, 1080, 1125, 1163, 1182, 1209, 1224, 1243, 1306, 1313, 1354, 1379, 1389, 1448, 1461, 1466, 1487, 1489, 1494, 1508, 1509, 1520, 1523, 1543, 1653, 1748, 2964, 2968, 2993, 3078, 3086, 3086, 3131, 3133, 3495, 3538, 3720, 3802
Zero-point energy: 132.2 kcal/mol
Entropy at 298.15 K (vibrations below 60 cm^-1 counted as 60): 526.2 J/(mol K)
Rotational constants (GHz): 0.904, 0.326, 0.254